Computed conformers (isolated molecules, atoms numbered as in the SMILES, hydrogens last, machine-learned potential, ±0.4 kJ/mol)

**C(=N\c1cccc2ncncc12)/c1ccncn1**

| conformer | shape | relative energy (kJ/mol) |
| --- | --- | --- |
| 1 | C1-N2-C3-C4 44°; N2-C1-C13-C14 0° | 0.0 |
| 2 | C1-N2-C3-C4 45°; N2-C1-C13-C14 179° | 17.7 |

**CC(C)CS(=O)(=O)NCCO**

| conformer | shape | relative energy (kJ/mol) |
| --- | --- | --- |
| 1 | C1-C2-C4-S5 -81°; C2-C4-S5-O6 177°; C4-S5-N8-C9 157°; S5-N8-C9-C10 58°; N8-C9-C10-O11 47°; hydrogen bond O11-H···O6 2.21 Å | 0.0 |
| 2 | C1-C2-C4-S5 62°; C2-C4-S5-O6 164°; C4-S5-N8-C9 -157°; S5-N8-C9-C10 -58°; N8-C9-C10-O11 -47°; hydrogen bond O11-H···O7 2.18 Å | 3.1 |
| 3 | C1-C2-C4-S5 -71°; C2-C4-S5-O6 72°; C4-S5-N8-C9 -94°; S5-N8-C9-C10 -85°; N8-C9-C10-O11 80°; hydrogen bond O11-H···O6 1.93 Å | 3.5 |
| 4 | C1-C2-C4-S5 -167°; C2-C4-S5-O6 167°; C4-S5-N8-C9 -99°; S5-N8-C9-C10 -84°; N8-C9-C10-O11 81°; hydrogen bond O11-H···O7 1.93 Å | 3.6 |
| 5 | C1-C2-C4-S5 -167°; C2-C4-S5-O6 -75°; C4-S5-N8-C9 68°; S5-N8-C9-C10 167°; N8-C9-C10-O11 61° | 3.8 |

**N#C[C@H]1CC[C@@H](C(=O)O)CC1**

| conformer | shape | relative energy (kJ/mol) |
| --- | --- | --- |
| 1 | C5-C6-C7-O8 119°; C6-C7-O9-H18 180°; C2 on C3 axial; C7 on C6 equatorial | 0.0 |
| 2 | C5-C6-C7-O8 134°; C6-C7-O9-H18 -178°; C2 on C3 equatorial; C7 on C6 axial | 1.0 |
| 3 | C5-C6-C7-O8 10°; C6-C7-O9-H18 -178° | 22.4 |
| 4 | C5-C6-C7-O8 28°; C6-C7-O9-H18 -177° | 24.4 |
| 5 | C5-C6-C7-O8 96°; C6-C7-O9-H18 177° | 24.6 |

**CC(=O)[C@@H]1CO[C@@H](S)CC[C@H]2CCNC[C@H]21**

| conformer | shape | relative energy (kJ/mol) |
| --- | --- | --- |
| 1 | C1-C2-C4-C5 -101°; O6-C7-S8-H24 172°; C10 on C11 equatorial; C4 on C16 axial | 0.0 |
| 2 | C1-C2-C4-C5 49°; O6-C7-S8-H24 -54°; C10 on C11 equatorial; C4 on C16 axial | 2.9 |
| 3 | C1-C2-C4-C5 49°; O6-C7-S8-H24 73°; C10 on C11 equatorial; C4 on C16 axial | 5.3 |
| 4 | C1-C2-C4-C5 -108°; O6-C7-S8-H24 74°; C10 on C11 equatorial; C4 on C16 axial | 9.1 |
| 5 | C1-C2-C4-C5 49°; O6-C7-S8-H24 178°; C10 on C11 equatorial; C4 on C16 axial | 9.5 |

**c1ncc2c(n1)N[C@@H]1CCCC[C@@H]21**

| conformer | shape | relative energy (kJ/mol) |
| --- | --- | --- |
| 1 | N7 on C8 equatorial; C4 on C13 equatorial | 0.0 |
| 2 | differs in other angles | 20.4 |

**c1ncc2c(n1)N[C@@H]1CCCC[C@H]21**

| conformer | shape | relative energy (kJ/mol) |
| --- | --- | --- |
| 1 | N7 on C8 axial; C4 on C13 equatorial | 0.0 |
| 2 | N7 on C8 equatorial; C4 on C13 axial | 0.5 |
| 3 | differs in other angles | 10.6 |
| 4 | differs in other angles | 11.3 |
| 5 | differs in other angles | 11.5 |